# Conformers of C[S@](=O)CN(C=O)Cc1ccc(C#N)cc1 (computed, gas phase, atoms numbered as in the SMILES, hydrogens last, ±0.4 kJ/mol)

| conformer | shape | ΔE (kJ/mol) |
| --- | --- | --- |
| 1 | C1-S2-C4-N5 -179°; S2-C4-N5-C6 103°; C4-N5-C6-O7 0°; C4-N5-C8-C9 -58°; N5-C8-C9-C10 107° | 0.00 |
| 2 | C1-S2-C4-N5 60°; S2-C4-N5-C6 -105°; C4-N5-C6-O7 6°; C4-N5-C8-C9 -140°; N5-C8-C9-C10 -111° | 0.52 |
| 3 | C1-S2-C4-N5 51°; S2-C4-N5-C6 -113°; C4-N5-C6-O7 -178°; C4-N5-C8-C9 61°; N5-C8-C9-C10 74° | 2.79 |
| 4 | C1-S2-C4-N5 -180°; S2-C4-N5-C6 114°; C4-N5-C6-O7 174°; C4-N5-C8-C9 -62°; N5-C8-C9-C10 -73° | 4.56 |